## Heats of reaction (calculated, gas phase, 298.15 K, machine-learned potential, ±0.03 eV)

reaction	ΔH (eV)	Gibbs energy of reaction (eV)
COc1ccsn1 + ClCl (chlorine) -> COc1nscc1Cl + Cl (hydrogen chloride)	-1.114	-1.097
COc1ccsn1 + O[N+](=O)[O-] (nitric acid) -> COc1cc([N+](=O)[O-])sn1 + O (water)	-1.013	-0.963
O=CCN=CCCO + CN (methylamine) -> CN=CCN=CCCO + O (water)	-0.130	-0.090
O=CCN=CCCO -> C=CC=NCC=O + O (water)	0.352	-0.139
Cc1cscc1Br + ClCl (chlorine) -> Cc1c(Br)csc1Cl + Cl (hydrogen chloride)	-1.114	-1.102
Cc1cscc1Br + Cl (hydrogen chloride) -> Cc1cscc1Cl + Br (hydrogen bromide)	0.064	0.063
C=CCC(C#N)P(C)C + Br (hydrogen bromide) -> CP(C)C(C#N)CCCBr	-0.766	-0.269
C=CCC(C#N)P(C)C + Br (hydrogen bromide) -> CC(Br)CC(C#N)P(C)C	-0.881	-0.392